Relaxed molecules, computed positions (bohr). Atoms in the order of the SMILES, hydrogens last

O=[N+]([O-])[C@@H]1N[C@@H]1Br

10
O=[N+]([O-])[C@@H]1N[C@@H]1Br
O -3.852 -2.125 0.830
N -2.513 -0.260 0.644
O -3.214 1.881 0.146
C 0.213 -0.681 1.080
N 1.874 1.477 0.983
C 1.926 -0.295 -1.095
Br 0.639 0.541 -4.348
H 0.491 -2.130 2.484
H 0.831 3.032 0.536
H 3.603 -1.440 -1.261

Bonds of each atom but hydrogen, with their lengths:
O1: N2 2.303
N2: O1 2.303, O3 2.307, C4 2.793
O3: N2 2.307
C4: N2 2.793, N5 2.725, C6 2.795, H8 2.037
N5: C4 2.725, C6 2.731, H9 1.925
C6: C4 2.795, N5 2.731, Br7 3.597, H10 2.037
Br7: C6 3.597

Double bond: O1=N2

Angles: O1–N2–O3 126°, O1–N2–C4 116°, O3–N2–C4 118°, N2–C4–N5 118°, N2–C4–C6 117°, N5–C4–C6 59°, C4–N5–C6 62°, C4–C6–N5 59°, C4–C6–Br7 121°, N5–C6–Br7 122°

CC(C)[C@@H](O)[C@@H](O)C[S@](C)=O

27
CC(C)[C@@H](O)[C@@H](O)C[S@](C)=O
C -3.782 -4.815 1.045
C -2.581 -2.386 0.069
C -4.615 -0.543 -0.812
C -0.919 -1.236 2.112
O 1.029 -2.986 2.679
C 0.268 1.317 1.476
O 1.768 1.928 3.607
C 1.893 1.208 -0.904
S 2.869 4.364 -1.740
C 5.418 3.478 -3.784
O 4.047 5.474 0.573
H -4.901 -5.713 -0.433
H -2.350 -6.142 1.686
H -5.037 -4.403 2.630
H -1.362 -2.874 -1.527
H -5.730 0.127 0.789
H -3.836 1.105 -1.771
H -5.899 -1.477 -2.122
H -2.085 -0.915 3.800
H 2.136 -2.127 3.839
H -1.235 2.719 1.232
H 2.778 3.391 3.159
H 3.554 0.040 -0.562
H 0.841 0.480 -2.520
H 6.263 5.211 -4.489
H 6.785 2.408 -2.683
H 4.677 2.362 -5.346

Bonds of each atom but hydrogen, with their lengths:
C1: C2 2.880, H12 2.060, H13 2.055, H14 2.063
C2: C1 2.880, C3 2.883, C4 2.874, H15 2.067
C3: C2 2.883, H16 2.063, H17 2.060, H18 2.058
C4: C2 2.874, O5 2.679, C6 2.886, H19 2.077
O5: C4 2.679, H20 1.819
C6: C4 2.886, O7 2.677, C8 2.884, H21 2.070
O7: C6 2.677, H22 1.833
C8: C6 2.884, S9 3.408, H23 2.059, H24 2.061
S9: C8 3.408, C10 3.385, O11 2.823
C10: S9 3.385, H25 2.053, H26 2.056, H27 2.058
O11: S9 2.823

Double bond: S9=O11

Angles: C1–C2–C3 110°, C1–C2–C4 110°, C3–C2–C4 112°, C2–C4–O5 108°, C2–C4–C6 116°, O5–C4–C6 109°, C4–C6–O7 105°, C4–C6–C8 112°, O7–C6–C8 110°, C6–C8–S9 109°, C8–S9–C10 97°, C8–S9–O11 106°, C10–S9–O11 106°